Bond lengths and angles (calculated, gas phase, atoms numbered as in the SMILES, hydrogens last)

C#Cc1cc(S)cc(C(C)C)c1

bond	length (Å)
C1#C2	1.207
C2-C3	1.431
C3:C4	1.398
C4:C5	1.389
C5-S6	1.763
C5:C7	1.396
C7:C8	1.391
C8-C9	1.511
C9-C10	1.527
C9-C11	1.527
C8:C12	1.394
C12:C3	1.395

angle	value (degrees)
C1-C2-C3	179.8
C2-C3-C4	119.7
C2-C3-C12	120.1
C4-C3-C12	120.1
C3-C4-C5	119.5
C4-C5-S6	122.6
C4-C5-C7	119.9
S6-C5-C7	117.5
C5-C7-C8	121.0
C7-C8-C9	120.4
C7-C8-C12	118.8
C9-C8-C12	120.7
C8-C9-C10	111.3
C8-C9-C11	111.3

CC(=O)NC(=O)CC(=O)C1CCC1

bond	length (Å)
C1-C2	1.506
C2=O3	1.211
C2-N4	1.384
N4-C5	1.395
C5=O6	1.209
C5-C7	1.502
C7-C8	1.522
C8=O9	1.210
C8-C10	1.499
C10-C11	1.537
C11-C12	1.544
C12-C13	1.544
C13-C10	1.558

angle	value (degrees)
C1-C2-O3	123.2
C1-C2-N4	113.4
O3-C2-N4	123.4
C2-N4-C5	129.6
N4-C5-O6	118.6
N4-C5-C7	118.6
O6-C5-C7	122.7
C5-C7-C8	112.0
C7-C8-O9	121.7
C7-C8-C10	115.2
O9-C8-C10	123.2
C8-C10-C11	118.8
C8-C10-C13	116.4
C11-C10-C13	88.4

C#C/C=C\CC#N

bond	length (Å)
C1#C2	1.208
C2-C3	1.425
C3=C4	1.339
C4-C5	1.501
C5-C6	1.465
C6#N7	1.156

angle	value (degrees)
C1-C2-C3	179.2
C2-C3-C4	123.9
C3-C4-C5	123.8
C4-C5-C6	111.5
C5-C6-N7	178.9

O=C(Cc1ccccc1)O/N=C/CO

bond	length (Å)
O1=C2	1.197
C2-C3	1.512
C3-C4	1.511
C4:C5	1.393
C5:C6	1.391
C6:C7	1.393
C7:C8	1.391
C8:C9	1.391
C2-O10	1.369
O10-N11	1.420
N11=C12	1.272
C12-C13	1.496
C13-O14	1.417
C9:C4	1.394

angle	value (degrees)
O1-C2-C3	124.8
O1-C2-O10	117.5
C3-C2-O10	117.6
C2-C3-C4	112.5
C3-C4-C5	120.5
C3-C4-C9	120.6
C5-C4-C9	118.9
C4-C5-C6	120.7
C5-C6-C7	120.1
C6-C7-C8	119.6
C7-C8-C9	120.2
C8-C9-C4	120.6
C2-O10-N11	112.8
O10-N11-C12	110.0

NC(=O)CCc1cccc(C(=O)O)c1

bond	length (Å)
N1-C2	1.357
C2=O3	1.217
C2-C4	1.516
C4-C5	1.529
C5-C6	1.505
C6:C7	1.397
C7:C8	1.391
C8:C9	1.389
C9:C10	1.394
C10-C11	1.482
C11=O12	1.206
C11-O13	1.350
C10:C14	1.393
C14:C6	1.391

angle	value (degrees)
N1-C2-O3	122.2
N1-C2-C4	115.6
O3-C2-C4	122.1
C2-C4-C5	111.2
C4-C5-C6	111.7
C5-C6-C7	121.0
C5-C6-C14	120.3
C7-C6-C14	118.6
C6-C7-C8	120.8
C7-C8-C9	120.4
C8-C9-C10	119.2
C9-C10-C11	122.0
C9-C10-C14	120.2
C11-C10-C14	117.8

NC(=O)[C@H]1C[C@@H](Cl)C1

bond	length (Å)
N1-C2	1.358
C2=O3	1.216
C2-C4	1.508
C4-C5	1.550
C5-C6	1.531
C6-Cl7	1.774
C6-C8	1.530
C8-C4	1.550

angle	value (degrees)
N1-C2-O3	122.4
N1-C2-C4	115.8
O3-C2-C4	121.7
C2-C4-C5	115.8
C2-C4-C8	115.7
C5-C4-C8	87.5
C4-C5-C6	87.5
C5-C6-Cl7	118.1
C5-C6-C8	89.0
Cl7-C6-C8	118.1
C6-C8-C4	87.5